# Vibrations, calculated (gas phase, harmonic)

## c1ccc(CN[C@@H]2CCCOC2)cc1, C12H17NO

Harmonic vibrations (cm^-1): 28, 36, 51, 109, 170, 202, 258, 300, 360, 387, 411, 422, 432, 484, 518, 528, 610, 628, 690, 711, 732, 763, 808, 849, 862, 876, 893, 904, 922, 929, 989, 993, 1006, 1019, 1026, 1045, 1050, 1060, 1092, 1101, 1121, 1143, 1172, 1194, 1195, 1220, 1233, 1238, 1254, 1287, 1326, 1333, 1345, 1350, 1360, 1363, 1386, 1397, 1402, 1418, 1483, 1488, 1491, 1495, 1505, 1509, 1520, 1534, 1634, 1654, 2968, 2978, 2994, 3028, 3036, 3046, 3059, 3082, 3087, 3106, 3118, 3166, 3179, 3188, 3196, 3206, 3533
Zero-point energy: 719 kJ/mol
Entropy at 298.15 K (vibrations below 60 cm^-1 counted as 60): 456.6 J/(mol K)
Rotational constants (GHz): 1.749, 0.350, 0.329

## c1ccc(CN[C@@H]2CCN2)cc1, C10H14N2

Harmonic vibrations (cm^-1): 27, 43, 65, 142, 167, 209, 292, 352, 412, 455, 487, 504, 606, 628, 646, 711, 751, 777, 792, 810, 863, 891, 930, 953, 970, 981, 990, 1006, 1012, 1020, 1037, 1048, 1064, 1103, 1130, 1142, 1172, 1194, 1200, 1214, 1237, 1255, 1267, 1275, 1329, 1347, 1348, 1364, 1380, 1405, 1487, 1490, 1509, 1514, 1532, 1536, 1634, 1655, 2984, 3031, 3036, 3067, 3081, 3103, 3153, 3166, 3179, 3188, 3196, 3206, 3512, 3517
Zero-point energy: 597 kJ/mol
Entropy at 298.15 K (vibrations below 60 cm^-1 counted as 60): 429.6 J/(mol K)
Rotational constants (GHz): 2.006, 0.494, 0.481

## c1ccc(CN[C@@H]2CSCC[C@H]3CCCCCC[C@@H]32)nc1, C18H28N2S

Harmonic vibrations (cm^-1): 21, 25, 38, 58, 70, 91, 121, 150, 177, 188, 203, 225, 233, 247, 266, 273, 302, 348, 375, 392, 402, 411, 428, 445, 470, 480, 495, 560, 596, 620, 622, 638, 697, 725, 742, 753, 769, 773, 803, 816, 832, 841, 856, 868, 890, 911, 914, 918, 944, 976, 981, 1000, 1010, 1017, 1020, 1027, 1039, 1049, 1059, 1066, 1090, 1107, 1112, 1123, 1128, 1130, 1149, 1154, 1160, 1163, 1200, 1211, 1228, 1236, 1248, 1251, 1259, 1274, 1282, 1287, 1292, 1304, 1306, 1313, 1327, 1332, 1351, 1359, 1362, 1368, 1386, 1390, 1395, 1396, 1399, 1403, 1415, 1417, 1460, 1469, 1482, 1488, 1490, 1493, 1494, 1498, 1504, 1508, 1511, 1513, 1517, 1620, 1640, 2993, 2996, 2999, 3003, 3017, 3018, 3020, 3028, 3030, 3038, 3041, 3042, 3046, 3055, 3056, 3059, 3067, 3068, 3077, 3079, 3092, 3096, 3104, 3170, 3187, 3209, 3216, 3480
Zero-point energy: 1152 kJ/mol
Entropy at 298.15 K (vibrations below 60 cm^-1 counted as 60): 597.9 J/(mol K)
Rotational constants (GHz): 0.436, 0.160, 0.131

## c1ccc(CN[C@@H]2CSCC[C@H]3CCCCCC[C@H]32)nc1, C18H28N2S

Harmonic vibrations (cm^-1): 24, 40, 44, 77, 89, 110, 127, 141, 157, 188, 212, 215, 250, 270, 289, 320, 325, 336, 354, 373, 403, 412, 430, 455, 491, 515, 540, 553, 597, 616, 636, 643, 696, 720, 737, 752, 761, 768, 783, 791, 804, 835, 838, 859, 889, 907, 909, 932, 955, 974, 981, 986, 1000, 1009, 1012, 1014, 1024, 1050, 1064, 1072, 1089, 1098, 1119, 1125, 1126, 1147, 1151, 1164, 1169, 1179, 1202, 1220, 1226, 1235, 1242, 1260, 1264, 1276, 1282, 1284, 1304, 1311, 1319, 1321, 1338, 1344, 1345, 1352, 1365, 1380, 1384, 1387, 1398, 1402, 1405, 1420, 1428, 1433, 1452, 1468, 1470, 1482, 1491, 1492, 1494, 1494, 1500, 1514, 1519, 1520, 1524, 1618, 1642, 2978, 3008, 3009, 3011, 3012, 3023, 3027, 3028, 3032, 3041, 3046, 3047, 3048, 3057, 3060, 3064, 3065, 3069, 3081, 3084, 3100, 3103, 3113, 3170, 3188, 3203, 3211, 3508
Zero-point energy: 1154 kJ/mol
Entropy at 298.15 K (vibrations below 60 cm^-1 counted as 60): 587.8 J/(mol K)
Rotational constants (GHz): 0.375, 0.242, 0.173